## Enthalpies of isomers (calculated, isolated molecules, 298.15 K, from a machine-learned potential, ±0.5 kcal/mol)

### C9H10N2O6S

| isomer | enthalpy above the lowest of these (kcal/mol) |
| --- | --- |
| CC(=O)Oc1cccc(S(=O)(=O)NC[N+](=O)[O-])c1 | 1.7 |
| CC(=O)OCNS(=O)(=O)c1cccc([N+](=O)[O-])c1 | 0.0 |

### C7H13NO

| isomer | enthalpy above the lowest of these (kcal/mol) |
| --- | --- |
| C=CCOC/C=C/CN | 43.9 |
| CN(C)CC=C=CCO | 54.7 |
| N=C(CO)CC1CCC1 | 25.5 |
| CC(=O)[C@H]1CCCCN1 | 0.0 |

### C7H11N4OP

| isomer | enthalpy above the lowest of these (kcal/mol) |
| --- | --- |
| CP(C)[C@H](CO)c1ncnn1C#N | 1.2 |
| CC(=O)Nc1cc(P(C)C)nnn1 | 0.0 |

### C2H7O5PS

| isomer | enthalpy above the lowest of these (kcal/mol) |
| --- | --- |
| CS(=O)(=O)CP(=O)(O)O | 14.5 |
| C[S@](=O)COP(=O)(O)O | 12.8 |
| O=P(O)(O)O[C@H](S)CO | 0.0 |